Calculated conformers (isolated molecules, atoms numbered as in the SMILES, hydrogens last, ±0.1 kcal/mol):

COCC(=O)/N=C\P(C)C

| conformer | shape | relative energy (kcal/mol) |
| --- | --- | --- |
| 1 | C1-O2-C3-C4 -74°; O2-C3-C4-O5 -4°; C3-C4-N6-C7 -105°; N6-C7-P8-C9 -86° | 0.00 |
| 2 | C1-O2-C3-C4 -75°; O2-C3-C4-O5 1°; C3-C4-N6-C7 105°; N6-C7-P8-C9 85° | 0.23 |
| 3 | C1-O2-C3-C4 -79°; O2-C3-C4-O5 173°; C3-C4-N6-C7 -100°; N6-C7-P8-C9 -87° | 0.46 |
| 4 | C1-O2-C3-C4 -78°; O2-C3-C4-O5 170°; C3-C4-N6-C7 -101°; N6-C7-P8-C9 -87° | 0.48 |
| 5 | C1-O2-C3-C4 -178°; O2-C3-C4-O5 -158°; C3-C4-N6-C7 -105°; N6-C7-P8-C9 -87° | 1.06 |

COCC(=O)/N=C/S(C)(=O)=O

| conformer | shape | relative energy (kcal/mol) |
| --- | --- | --- |
| 1 | C1-O2-C3-C4 73°; O2-C3-C4-O5 4°; C3-C4-N6-C7 138°; N6-C7-S8-C9 -6° | 0.00 |
| 2 | C1-O2-C3-C4 75°; O2-C3-C4-O5 -153°; C3-C4-N6-C7 -123°; N6-C7-S8-C9 1° | 0.10 |
| 3 | C1-O2-C3-C4 -178°; O2-C3-C4-O5 -152°; C3-C4-N6-C7 -109°; N6-C7-S8-C9 -1° | 0.19 |
| 4 | C1-O2-C3-C4 -80°; O2-C3-C4-O5 171°; C3-C4-N6-C7 -114°; N6-C7-S8-C9 1° | 0.55 |
| 5 | C1-O2-C3-C4 179°; O2-C3-C4-O5 -6°; C3-C4-N6-C7 -140°; N6-C7-S8-C9 5° | 1.15 |

COCC(=O)/N=C/[S@](C)=O

| conformer | shape | relative energy (kcal/mol) |
| --- | --- | --- |
| 1 | C1-O2-C3-C4 -76°; O2-C3-C4-O5 6°; C3-C4-N6-C7 133°; N6-C7-S8-C9 -60° | 0.00 |
| 2 | C1-O2-C3-C4 73°; O2-C3-C4-O5 4°; C3-C4-N6-C7 135°; N6-C7-S8-C9 -64° | 0.10 |
| 3 | C1-O2-C3-C4 -179°; O2-C3-C4-O5 -151°; C3-C4-N6-C7 -107°; N6-C7-S8-C9 -70° | 0.17 |
| 4 | C1-O2-C3-C4 -73°; O2-C3-C4-O5 -4°; C3-C4-N6-C7 -139°; N6-C7-S8-C9 -43° | 0.25 |
| 5 | C1-O2-C3-C4 177°; O2-C3-C4-O5 145°; C3-C4-N6-C7 97°; N6-C7-S8-C9 -59° | 0.33 |

COCC(=O)/N=C/c1ccc(C#N)cc1

| conformer | shape | relative energy (kcal/mol) |
| --- | --- | --- |
| 1 | C1-O2-C3-C4 -76°; O2-C3-C4-O5 8°; C3-C4-N6-C7 144°; N6-C7-C8-C9 1° | 0.00 |
| 2 | C1-O2-C3-C4 75°; O2-C3-C4-O5 -1°; C3-C4-N6-C7 177°; N6-C7-C8-C9 -180° | 0.61 |
| 3 | C1-O2-C3-C4 -175°; O2-C3-C4-O5 -145°; C3-C4-N6-C7 -122°; N6-C7-C8-C9 179° | 1.03 |
| 4 | C1-O2-C3-C4 89°; O2-C3-C4-O5 166°; C3-C4-N6-C7 118°; N6-C7-C8-C9 -3° | 1.04 |
| 5 | C1-O2-C3-C4 178°; O2-C3-C4-O5 142°; C3-C4-N6-C7 112°; N6-C7-C8-C9 -1° | 1.09 |

COCC(=O)/N=C\c1ccc(C#N)cc1

| conformer | shape | relative energy (kcal/mol) |
| --- | --- | --- |
| 1 | C1-O2-C3-C4 82°; O2-C3-C4-O5 -179°; C3-C4-N6-C7 79°; N6-C7-C8-C9 -153° | 0.00 |
| 2 | C1-O2-C3-C4 -77°; O2-C3-C4-O5 7°; C3-C4-N6-C7 89°; N6-C7-C8-C9 -160° | 0.09 |
| 3 | C1-O2-C3-C4 -180°; O2-C3-C4-O5 -155°; C3-C4-N6-C7 -88°; N6-C7-C8-C9 -24° | 0.09 |
| 4 | C1-O2-C3-C4 -73°; O2-C3-C4-O5 -2°; C3-C4-N6-C7 -87°; N6-C7-C8-C9 -30° | 0.39 |

COCC(=O)/N=C/c1ccc(N)cc1

| conformer | shape | relative energy (kcal/mol) |
| --- | --- | --- |
| 1 | C1-O2-C3-C4 -75°; O2-C3-C4-O5 7°; C3-C4-N6-C7 148°; N6-C7-C8-C9 -180°; C10-C11-N12-H23 159° | 0.00 |
| 2 | C1-O2-C3-C4 -89°; O2-C3-C4-O5 -162°; C3-C4-N6-C7 -135°; N6-C7-C8-C9 0°; C10-C11-N12-H23 159° | 1.29 |
| 3 | C1-O2-C3-C4 -179°; O2-C3-C4-O5 1°; C3-C4-N6-C7 177°; N6-C7-C8-C9 -179°; C10-C11-N12-H23 159° | 1.79 |